Calculated enthalpies of homolysis of NS(=O)(=O)c1[nH]ncc1OCCBr (gas phase, 298.15 K, ±0.02 eV):

| bond | radicals formed | enthalpy of homolysis (eV) |
| --- | --- | --- |
| N-S | amino radical ([NH2]) + O=[S](=O)c1[nH]ncc1OCCBr | 3.509 |
| C-S | N[S](=O)=O + BrCCOc1[c][nH]nc1 | 3.992 |
| C-O | NS(=O)(=O)c1[c]cn[nH]1 + [O]CCBr | 4.647 |
| C-O | NS(=O)(=O)c1[nH]ncc1[O] + [CH2]CBr | 2.664 |
| C-C | [CH2]Oc1cn[nH]c1S(N)(=O)=O + [CH2]Br | 3.887 |
| C-Br | [CH2]COc1cn[nH]c1S(N)(=O)=O + bromine atom ([Br]) | 3.127 |
| N-H | [NH]S(=O)(=O)c1[nH]ncc1OCCBr + hydrogen atom ([H]) | 4.729 |
| N-H | NS(=O)(=O)C1=C(OCCBr)C=N[N]1 + hydrogen atom ([H]) | 4.398 |
| C-H | NS(=O)(=O)c1[nH]n[c]c1OCCBr + hydrogen atom ([H]) | 5.132 |
| C-H | NS(=O)(=O)c1[nH]ncc1O[CH]CBr + hydrogen atom ([H]) | 3.967 |
| C-H | NS(=O)(=O)c1[nH]ncc1OC[CH]Br + hydrogen atom ([H]) | 4.343 |